Computed acidities (isolated molecules, 298.15 K, machine-learned potential, ±1.9 kJ/mol)

**C#CC1CN1**

ion formed	atom	deprotonation enthalpy (kJ/mol)
[C-]#CC1CN1	C	1563
C#CC1C[N-]1	N	1593

**ON=Cn1cccn1**

ion formed	atom	deprotonation enthalpy (kJ/mol)
[O-]N=Cn1cccn1	O	1461

**NC1COC(=O)C1S**

ion formed	atom	deprotonation enthalpy (kJ/mol)
NC1COC(=O)C1[S-]	S	1396
NC1COC(=O)[C-]1S	C	1467

**CC(=O)C=COC(C)=O**

ion formed	atom	deprotonation enthalpy (kJ/mol)
[CH2-]C(=O)OC=CC(C)=O	C	1465
[CH2-]C(=O)C=COC(C)=O	C	1513

**O=C(CCl)OCBr**

ion formed	atom	deprotonation enthalpy (kJ/mol)
O=C([CH-]Cl)OCBr	C	1461

**CSC(Cl)CO**

ion formed	atom	deprotonation enthalpy (kJ/mol)
CSC(Cl)C[O-]	O	1519

**Clc1cn[nH]n1**

ion formed	atom	deprotonation enthalpy (kJ/mol)
Clc1cn[n-]n1	N	1407

**NNc1nnc(Br)o1**

ion formed	atom	deprotonation enthalpy (kJ/mol)
N[N-]c1nnc(Br)o1	N	1434
[NH-]Nc1nnc(Br)o1	N	1550

**N#CCCC[N+](=O)[O-]**

ion formed	atom	deprotonation enthalpy (kJ/mol)
N#CCC[CH-][N+](=O)[O-]	C	1437
N#C[CH-]CC[N+](=O)[O-]	C	1504